## Electron affinities of radicals, computed (isolated molecules, 298.15 K, from a machine-learned potential, ±2 kJ/mol)

radical: anion; electron affinity (kJ/mol)
- C#CC1=Nc2ccc(C3CC3)cc2[N]1: C#Cc1nc2ccc(C3CC3)cc2[n-]1; 311
- [C]#Cc1nc2ccc(C3CC3)cc2[nH]1: [C-]#Cc1nc2ccc(C3CC3)cc2[nH]1; 339